Conformers (calculated, isolated molecules, atoms numbered as in the SMILES, hydrogens last, ±0.004 eV)

N#CC/C=C/[C@@H]1C[C@H]1c1ccccc1

| conformer | shape | energy above the lowest (eV) |
| --- | --- | --- |
| 1 | C2-C3-C4-C5 121°; C4-C5-C6-C7 -149°; C7-C8-C9-C10 145° | 0.000 |
| 2 | C2-C3-C4-C5 121°; C4-C5-C6-C7 -17°; C7-C8-C9-C10 -149° | 0.010 |
| 3 | C2-C3-C4-C5 0°; C4-C5-C6-C7 -16°; C7-C8-C9-C10 168° | 0.021 |
| 4 | C2-C3-C4-C5 122°; C4-C5-C6-C7 94°; C7-C8-C9-C10 -145° | 0.023 |
| 5 | C2-C3-C4-C5 1°; C4-C5-C6-C7 -20°; C7-C8-C9-C10 115° | 0.031 |

N#CC/C=C\[C@@H]1C[C@H]1c1ccccc1

| conformer | shape | energy above the lowest (eV) |
| --- | --- | --- |
| 1 | C2-C3-C4-C5 -72°; C4-C5-C6-C7 -153°; C7-C8-C9-C10 -52° | 0.000 |
| 2 | C2-C3-C4-C5 129°; C4-C5-C6-C7 -147°; C7-C8-C9-C10 -48° | 0.034 |
| 3 | C2-C3-C4-C5 123°; C4-C5-C6-C7 147°; C7-C8-C9-C10 30° | 0.041 |
| 4 | C2-C3-C4-C5 -126°; C4-C5-C6-C7 -53°; C7-C8-C9-C10 -149° | 0.070 |

N#Cc1ccc([C@@H]2C[C@@H]2/C=C/[C@@H]2CO2)cc1

| conformer | shape | energy above the lowest (eV) |
| --- | --- | --- |
| 1 | C5-C6-C7-C8 -37°; C8-C9-C10-C11 149°; C10-C11-C12-C13 -153° | 0.000 |
| 2 | C5-C6-C7-C8 142°; C8-C9-C10-C11 148°; C10-C11-C12-C13 69° | 0.031 |
| 3 | C5-C6-C7-C8 152°; C8-C9-C10-C11 13°; C10-C11-C12-C13 70° | 0.037 |

N#Cc1ccc([C@@H]2C[C@@H]2/C=C\[C@@H]2CO2)cc1

| conformer | shape | energy above the lowest (eV) |
| --- | --- | --- |
| 1 | C5-C6-C7-C8 -39°; C8-C9-C10-C11 150°; C10-C11-C12-C13 -153° | 0.000 |
| 2 | C5-C6-C7-C8 148°; C8-C9-C10-C11 154°; C10-C11-C12-C13 98° | 0.035 |
| 3 | C5-C6-C7-C8 149°; C8-C9-C10-C11 158°; C10-C11-C12-C13 93° | 0.036 |
| 4 | C5-C6-C7-C8 162°; C8-C9-C10-C11 49°; C10-C11-C12-C13 -145° | 0.070 |

N#Cc1ccc([C@@H]2C[C@@H]2/C=C\[C@H]2CO2)cc1

| conformer | shape | energy above the lowest (eV) |
| --- | --- | --- |
| 1 | C5-C6-C7-C8 147°; C8-C9-C10-C11 151°; C10-C11-C12-C13 151° | 0.000 |
| 2 | C5-C6-C7-C8 15°; C8-C9-C10-C11 44°; C10-C11-C12-C13 171° | 0.022 |
| 3 | C5-C6-C7-C8 -164°; C8-C9-C10-C11 47°; C10-C11-C12-C13 164° | 0.022 |
| 4 | C5-C6-C7-C8 -162°; C8-C9-C10-C11 50°; C10-C11-C12-C13 160° | 0.023 |
| 5 | C5-C6-C7-C8 146°; C8-C9-C10-C11 147°; C10-C11-C12-C13 -82° | 0.034 |

N#Cc1ccc([C@@H]2C[C@@H]2/C=C/CN)cc1

| conformer | shape | energy above the lowest (eV) |
| --- | --- | --- |
| 1 | C5-C6-C7-C8 147°; C8-C9-C10-C11 148°; C10-C11-C12-N13 -122°; C11-C12-N13-H26 -176° | 0.000 |
| 2 | C5-C6-C7-C8 141°; C8-C9-C10-C11 148°; C10-C11-C12-N13 -1°; C11-C12-N13-H26 -59° | 0.008 |
| 3 | C5-C6-C7-C8 142°; C8-C9-C10-C11 148°; C10-C11-C12-N13 116°; C11-C12-N13-H26 63° | 0.013 |
| 4 | C5-C6-C7-C8 -173°; C8-C9-C10-C11 22°; C10-C11-C12-N13 -126°; C11-C12-N13-H26 67° | 0.028 |
| 5 | C5-C6-C7-C8 -173°; C8-C9-C10-C11 22°; C10-C11-C12-N13 -119°; C11-C12-N13-H26 -64° | 0.044 |